Computed heats of reaction (isolated molecules, 298.15 K, ±0.03 eV)

reaction: heat of reaction (eV) | ΔG (eV) | log10 K
- CC(CS)CC(C)(C)C + C = CC + CC(C)CC(C)CS: 0.139 | 0.080 | -1.4
- CSc1cc(O)on1 + ClCl = CSc1noc(O)c1Cl + Cl: -1.038 | -1.021 | 17.3
- C=Cc1nc(SC)cs1 + ClCl = C=Cc1nc(SCCl)cs1 + Cl: -1.180 | -1.134 | 19.2
- CC(C)CCCBr + N = CC(C)CCCN + Br: 0.268 | 0.259 | -4.4
- C=CCC(=O)CN(C)C + [H][H] = CCCC(=O)CN(C)C: -1.342 | -0.950 | 16.1
- COCCC=CC(C)C + BrBr = COCCC(Br)C(Br)C(C)C: -1.308 | -0.761 | 12.9
- CCNC(=O)CN + ClCl = CC(Cl)NC(=O)CN + Cl: -1.393 | -1.361 | 23.0
- CCc1ccc(SC)s1 + C = CC + CSc1ccc(C)s1: 0.117 | 0.069 | -1.2
- CS(=O)(=O)CF + ClCl = O=S(=O)(CF)CCl + Cl: -0.975 | -0.953 | 16.1
- CC(=O)NCS(N)(=O)=O + O = CC(=O)O + NCS(N)(=O)=O: 0.156 | 0.081 | -1.4
- C=CCC(=O)C=CC + BrBr = C=CCC(=O)C(Br)C(C)Br: -1.103 | -0.584 | 9.9
- C=CC=NC(=O)O + C = C=CC + C=NC(=O)O: 0.523 | 0.430 | -7.3